## Computed conformers (isolated molecules, atoms numbered as in the SMILES, hydrogens last, ±0.1 kcal/mol)

### C[S@@](=O)[C@@H]1CC[C@@H](Cl)C1

conformer: shape, relative energy (kcal/mol)
1: C1-S2-C4-C5 -67°, 0.00
2: C1-S2-C4-C5 -64°, 0.93
3: C1-S2-C4-C5 -174°, 1.07
4: C1-S2-C4-C5 -165°, 2.49
5: C1-S2-C4-C5 56°, 2.66

### CC(=O)C[C@@]1(CCc2nn[nH]n2)CCCO[C@H]1C#N

1: C1-C2-C4-C5 -165°; C2-C4-C5-C6 57°; C4-C5-C6-C7 78°; C5-C6-C7-C8 -62°; C6-C7-C8-N9 -56°; C4 on C5 equatorial; C6 on C5 axial; C18 on C17 axial, 0.00
2: C1-C2-C4-C5 179°; C2-C4-C5-C6 58°; C4-C5-C6-C7 42°; C5-C6-C7-C8 63°; C6-C7-C8-N9 61°; C4 on C5 equatorial; C6 on C5 axial; C18 on C17 axial, 0.81
3: C1-C2-C4-C5 -168°; C2-C4-C5-C6 61°; C4-C5-C6-C7 71°; C5-C6-C7-C8 -170°; C6-C7-C8-N9 86°; C4 on C5 equatorial; C6 on C5 axial; C18 on C17 axial, 1.23
4: C1-C2-C4-C5 -168°; C2-C4-C5-C6 60°; C4-C5-C6-C7 69°; C5-C6-C7-C8 -175°; C6-C7-C8-N9 89°; C4 on C5 equatorial; C6 on C5 axial; C18 on C17 axial, 1.24
5: C1-C2-C4-C5 168°; C2-C4-C5-C6 -54°; C4-C5-C6-C7 -43°; C5-C6-C7-C8 -176°; C6-C7-C8-N9 61°; C4 on C5 equatorial; C6 on C5 axial; C18 on C17 axial, 2.64

### CC(=O)CC[P@@H]c1ccc(C(F)(F)F)cc1

1: C1-C2-C4-C5 -151°; C2-C4-C5-P6 90°; C4-C5-P6-C7 -36°; C5-P6-C7-C8 -74°; C9-C10-C11-F12 25°, 0.00
2: C1-C2-C4-C5 165°; C2-C4-C5-P6 -68°; C4-C5-P6-C7 -43°; C5-P6-C7-C8 103°; C9-C10-C11-F12 148°, 0.08
3: C1-C2-C4-C5 179°; C2-C4-C5-P6 178°; C4-C5-P6-C7 -51°; C5-P6-C7-C8 -73°; C9-C10-C11-F12 30°, 0.60
4: C1-C2-C4-C5 -172°; C2-C4-C5-P6 77°; C4-C5-P6-C7 -172°; C5-P6-C7-C8 81°; C9-C10-C11-F12 153°, 1.18
5: C1-C2-C4-C5 -83°; C2-C4-C5-P6 -67°; C4-C5-P6-C7 -53°; C5-P6-C7-C8 91°; C9-C10-C11-F12 93°, 1.25

### CC/C=N/C(=O)CCC

1: C1-C2-C3-N4 -1°; C3-N4-C5-O6 -50°; N4-C5-C7-C8 -168°; C5-C7-C8-C9 70°, 0.00
2: C1-C2-C3-N4 -119°; C3-N4-C5-O6 47°; N4-C5-C7-C8 173°; C5-C7-C8-C9 179°, 0.70
3: C1-C2-C3-N4 -1°; C3-N4-C5-O6 -48°; N4-C5-C7-C8 80°; C5-C7-C8-C9 -180°, 0.71
4: C1-C2-C3-N4 -1°; C3-N4-C5-O6 2°; N4-C5-C7-C8 -179°; C5-C7-C8-C9 179°, 1.37
5: C1-C2-C3-N4 1°; C3-N4-C5-O6 -3°; N4-C5-C7-C8 68°; C5-C7-C8-C9 64°, 1.95

### CC/C=N\C(=O)CCC

1: C1-C2-C3-N4 -101°; C3-N4-C5-O6 74°; N4-C5-C7-C8 169°; C5-C7-C8-C9 -70°, 0.00
2: C1-C2-C3-N4 102°; C3-N4-C5-O6 -72°; N4-C5-C7-C8 -176°; C5-C7-C8-C9 -178°, 0.28
3: C1-C2-C3-N4 119°; C3-N4-C5-O6 83°; N4-C5-C7-C8 170°; C5-C7-C8-C9 -69°, 0.39
4: C1-C2-C3-N4 130°; C3-N4-C5-O6 77°; N4-C5-C7-C8 -180°; C5-C7-C8-C9 180°, 0.63

### COC(=O)[C@@]1(NC(=O)Nc2cc[nH]n2)CC[C@@H]2CCS[C@H]2C1

1: C1-O2-C3-O4 5°; O2-C3-C5-N6 37°; C3-C5-N6-C7 49°; C5-N6-C7-O8 6°; N6-C7-N9-C10 4°; C3 on C5 equatorial; N6 on C5 axial; C18 on C17 equatorial; S20 on C21 equatorial; hydrogen bond N6-H···N14 1.92 Å, 0.00
2: C1-O2-C3-O4 -6°; O2-C3-C5-N6 -38°; C3-C5-N6-C7 -50°; C5-N6-C7-O8 0°; N6-C7-N9-C10 4°; C3 on C5 equatorial; N6 on C5 axial; C18 on C17 equatorial; S20 on C21 equatorial; hydrogen bond N6-H···N14 1.94 Å, 0.60
3: C1-O2-C3-O4 3°; O2-C3-C5-N6 145°; C3-C5-N6-C7 -51°; C5-N6-C7-O8 -10°; N6-C7-N9-C10 -10°; C3 on C5 equatorial; N6 on C5 axial; C18 on C17 equatorial; S20 on C21 equatorial; hydrogen bond N6-H···N14 1.94 Å, 0.92
4: C1-O2-C3-O4 5°; O2-C3-C5-N6 36°; C3-C5-N6-C7 48°; C5-N6-C7-O8 11°; N6-C7-N9-C10 -179°; C3 on C5 equatorial; N6 on C5 axial; C18 on C17 equatorial; S20 on C21 equatorial, 2.82
5: C1-O2-C3-O4 -6°; O2-C3-C5-N6 -36°; C3-C5-N6-C7 -48°; C5-N6-C7-O8 -10°; N6-C7-N9-C10 178°; C3 on C5 equatorial; N6 on C5 axial; C18 on C17 equatorial; S20 on C21 equatorial, 3.27